Relaxed molecules, computed positions (Å). Atoms in the order of the SMILES, hydrogens last

## C=CCC/C(=N/C)C(=O)OC

Double bonds: C1=C2, C5=N6, C8=O9

Angles: C1–C2–C3 124°, C2–C3–C4 114°, C3–C4–C5 113°, C4–C5–N6 119°, C4–C5–C8 117°, N6–C5–C8 123°, C5–N6–C7 122°, C5–C8–O9 125°, C5–C8–O10 111°, O9–C8–O10 124°, C8–O10–C11 114°

C1: at (-1.792, 0.843, -1.832)
C2: at (-2.073, 0.551, -0.562)
C3: at (-1.619, 1.360, 0.613)
C4: at (-0.693, 0.595, 1.571)
C5: at (0.670, 0.342, 0.985)
N6: at (1.673, 0.964, 1.456)
C7: at (3.012, 0.765, 0.929)
C8: at (0.758, -0.624, -0.175)
O9: at (1.415, -0.451, -1.169)
O10: at (0.004, -1.710, 0.046)
C11: at (-0.026, -2.638, -1.045)
H12: at (-2.147, 0.226, -2.645)
H13: at (-1.193, 1.707, -2.087)
H14: at (-2.662, -0.333, -0.339)
H15: at (-1.114, 2.264, 0.266)
H16: at (-2.495, 1.679, 1.183)
H17: at (-0.539, 1.179, 2.476)
H18: at (-1.155, -0.355, 1.844)
H19: at (3.166, -0.189, 0.426)
H20: at (3.224, 1.559, 0.214)
H21: at (3.712, 0.863, 1.755)
H22: at (0.977, -2.983, -1.277)
H23: at (-0.451, -2.157, -1.923)
H24: at (-0.650, -3.457, -0.712)

## C=C[C@@H]([S@](C)=O)[S@@](C)=O

Double bonds: C1=C2, S4=O6, S7=O9

Angles: C1–C2–C3 123°, C2–C3–S4 113°, C2–C3–S7 110°, S4–C3–S7 113°, C3–S4–C5 99°, C3–S4–O6 104°, C5–S4–O6 107°, C3–S7–C8 98°, C3–S7–O9 107°, C8–S7–O9 107°

C1: at (-1.286, 1.635, -1.749)
C2: at (-0.214, 1.190, -1.093)
C3: at (-0.311, 0.485, 0.213)
S4: at (-0.634, -1.336, 0.030)
C5: at (0.525, -1.693, -1.285)
O6: at (-1.994, -1.413, -0.554)
S7: at (1.157, 0.848, 1.227)
C8: at (0.609, 0.069, 2.751)
O9: at (2.272, 0.026, 0.693)
H10: at (-2.279, 1.522, -1.340)
H11: at (-1.187, 2.109, -2.714)
H12: at (0.777, 1.282, -1.525)
H13: at (-1.188, 0.809, 0.777)
H14: at (0.458, -2.765, -1.453)
H15: at (0.214, -1.153, -2.177)
H16: at (1.521, -1.407, -0.953)
H17: at (1.426, 0.197, 3.456)
H18: at (-0.280, 0.581, 3.113)
H19: at (0.417, -0.987, 2.582)